**Reaction thermochemistry, calculated (gas phase, 298.15 K, machine-learned potential, ±0.8 kcal/mol)**

| reaction | heat of reaction (kcal/mol) |
| --- | --- |
| COCC(=O)Nc1cccc(SC)c1 + O[N+](=O)[O-] → COCC(=O)Nc1cc(SC)cc([N+](=O)[O-])c1 + O | -30.4 |
| COCC(=O)Nc1cccc(SC)c1 + C → COC + CSc1cccc(NC(C)=O)c1 | 6.3 |
| COCC(=O)Nc1cccc(SC)c1 + O[N+](=O)[O-] → COCC(=O)Nc1cccc(SC)c1[N+](=O)[O-] + O | -23.9 |
| COCC(=O)Nc1cccc(SC)c1 + ClCl → COC(Cl)C(=O)Nc1cccc(SC)c1 + Cl | -30.0 |
| COCC(=O)Nc1ccccc1 + ClCl → COCC(=O)Nc1ccccc1Cl + Cl | -30.0 |
| COCC(=O)Nc1ccccc1 + ClCl → O=C(COCCl)Nc1ccccc1 + Cl | -30.9 |
| COCC(=O)Nc1ccccc1 + O → COCC(=O)O + Nc1ccccc1 | 6.0 |
| COCC(=O)Nc1ccccc1 + ClCl → COC(Cl)C(=O)Nc1ccccc1 + Cl | -30.0 |
| COc1cccc(NC(=O)CBr)c1 + Cl → COc1cccc(NC(=O)CCl)c1 + Br | 2.0 |
| COc1cccc(NC(=O)CBr)c1 + O → COc1cccc(N)c1 + O=C(O)CBr | 6.5 |
| COc1cccc(NC(=O)CBr)c1 + C → CBr + COc1cccc(NC(C)=O)c1 | 2.5 |
| COc1cccc(NC(=O)CBr)c1 + ClCl → O=C(CBr)Nc1cccc(OCCl)c1 + Cl | -29.3 |
| COc1cccc(NC(=O)CC(C)(C)C)c1 + ClCl → COc1cccc(NC(=O)C(Cl)C(C)(C)C)c1 + Cl | -28.4 |
| COc1cccc(NC(=O)CC(C)(C)C)c1 + C → CC(C)C + CCC(=O)Nc1cccc(OC)c1 | 4.8 |
| COc1cccc(NC(=O)CC(C)(C)C)c1 + C → CC + COc1cccc(NC(=O)CC(C)C)c1 | 4.4 |
| COc1cccc(NC(=O)CC(C)(C)C)c1 + O → CC(C)(C)CC(=O)O + COc1cccc(N)c1 | 2.8 |